**Computed interaction energies of CO[SiH2]CF and hydrogen fluoride, F, O···H (gas phase, molecules kept rigid in the shapes that they have in contact, zero with the same shapes far apart, ±0.1 kcal/mol)**

distance (Å),interaction energy (kcal/mol)
1.27,-0.3
1.47,-7.9
1.67,-9.4
1.87,-8.7
2.07,-7.3
2.37,-5.2
2.67,-3.6
3.17,-1.9
3.67,-1.1
4.67,-0.4
5.67,-0.2
7.67,-0.1